Enthalpies of isomers of C5H12N2O2 (calculated, gas phase, 298.15 K, from a machine-learned potential, ±0.19 kcal/mol)

isomer: relative enthalpy (kcal/mol)
CO/C(CN)=N/CCO: 0.0
CO/C(CN)=N\CCO: 3.8